**Reaction enthalpies from bond strengths, calculated (gas phase, 298.15 K, bond dissociation enthalpies in kcal/mol, ±0.6 kcal/mol)**

CCOc1cccc(CO)c1 + chlorine, ClCl -> hydrogen chloride, Cl + CCOc1cccc(C(O)Cl)c1; broken H-C in CCOc1cccc(CO)c1 83.3, Cl-Cl in chlorine, ClCl 57.8; formed H-Cl in hydrogen chloride, Cl 103.0, C-Cl in CCOc1cccc(C(O)Cl)c1 71.1; ΔH 141.1 - 174.1 = -33.0 kcal/mol